One bond to hydrogen stretched or pressed, computed positions (Å) and forces (eV/Å, ±0.009). Atoms in the order of the SMILES, hydrogens last

molecule,bond,relaxed length (Å),length (Å),"force on H, away from its neighbour (eV/Å)",energy above the relaxed shape (eV)
C/N=C(\CC(C)=O)[Si](C)(C)C,C6–H17,1.084,1.301,-4.093,0.542

## C/N=C(\CC(C)=O)[Si](C)(C)C

atom,x (Å),y (Å),z (Å),Fx (eV/Å),Fy (eV/Å),Fz (eV/Å)
C1,-2.851,-0.390,0.611,0.015,0.020,-0.002
N2,-1.484,-0.081,0.987,-0.048,0.004,0.021
C3,-0.472,-0.447,0.294,0.051,-0.008,-0.026
C4,-0.512,-1.240,-1.013,-0.099,0.015,0.014
C5,-0.317,-0.272,-2.165,0.182,0.174,-0.249
C6,-1.530,0.504,-2.604,0.845,2.231,-2.608
O7,0.774,-0.101,-2.665,-0.031,-0.059,0.072
Si8,1.203,0.173,0.958,-0.012,0.002,0.010
C9,1.116,0.177,2.817,-0.026,0.009,-0.002
C10,2.557,-0.957,0.347,0.003,-0.039,0.011
C11,1.461,1.899,0.299,-0.001,0.012,0.010
H12,-3.333,-0.880,1.456,-0.005,-0.004,0.005
H13,-3.376,0.551,0.448,-0.001,-0.006,0.002
H14,-2.973,-1.013,-0.277,-0.002,-0.004,-0.003
H15,-1.448,-1.784,-1.133,0.022,0.000,0.010
H16,0.318,-1.943,-1.028,0.010,-0.002,-0.015
H17,-1.215,1.321,-3.566,-0.988,-2.571,3.028
H18,-2.311,-0.181,-2.935,0.021,0.084,-0.140
H19,-1.931,1.063,-1.757,0.035,0.123,-0.106
H20,2.038,0.572,3.245,0.014,0.008,0.005
H21,0.283,0.792,3.156,0.011,-0.009,-0.008
H22,0.967,-0.831,3.205,0.000,-0.008,0.002
H23,2.404,-1.985,0.682,0.003,0.028,-0.010
H24,3.527,-0.629,0.725,-0.001,0.004,0.003
H25,2.602,-0.953,-0.742,0.001,0.001,-0.009
H26,2.389,2.325,0.686,-0.003,0.000,0.001
H27,1.522,1.898,-0.789,-0.003,0.001,-0.012
H28,0.640,2.552,0.599,0.009,-0.008,-0.002